**Enthalpies of isomers (computed, gas phase, 298.15 K)**

C8H16O2 (±0.8 kJ/mol):

isomer: enthalpy above the lowest of these (kJ/mol)
CO[C@H]1CCC[C@@H](OC)C1: 1
CO[C@H]1CCC[C@H](OC)C1: 0

C8H14BrN (±0.8 kJ/mol):

C=C[C@H](N/C=C\Br)C(C)C: 0
C=C[C@H](N/C=C/Br)C(C)C: 16

C3H4N2O5 (±0.8 kJ/mol):

O=[N+]([O-])/C=C\[C@H](O)[N+](=O)[O-]: 10
O=[N+]([O-])/C=C/[C@H](O)[N+](=O)[O-]: 0

C6H10BNO4 (±2 kJ/mol):

CC[C@H]1C(=O)NC(=O)[C@@H]1B(O)O: 0
N[C@](O)(CB(O)O)c1ccco1: 170
O=[N+]([O-])[C@H]1CCC=C[C@@H]1B(O)O: 400
C=C(CO/C=C\B(O)O)C(N)=O: 206
C=C(CO/C=C\C(N)=O)B(O)O: 210
C=CO[C@H](/C=C\C(N)=O)B(O)O: 216

C4H7NO2 (±1.4 kJ/mol):

N[C@H]1CCOC1=O: 0
COC1=NOCC1: 222
N[C@H]1COC(=O)C1: 0
NCC(=O)[C@H]1CO1: 163
CC(=O)N[C@H]1CO1: 93

C8H10BrNO2 (±2 kJ/mol):

N[C@](O)(Br)COc1ccccc1: 18
N[C@](O)(CBr)Oc1ccccc1: 0

C12H12ClFN6O4 (±1.4 kJ/mol):

O=C(c1c[nH]c(NO)n1)[C@H](O)C(=O)n1nnc2c1CC[C@](F)(Cl)C2: 0
O=C(c1c[nH]c(NO)n1)[C@H](O)C(=O)n1nnc2c1CC[C@@](F)(Cl)C2: 3

C8H20N2Si (±2 kJ/mol):

C/N=C(\C[Si](C)(C)C)N(C)C: 122
C[Si](C)(C)N[C@H]1CCC[C@@H]1N: 0
C[Si](C)(C)N1CCCNCC1: 64
C[Si](C)(C)[C@H]1CC[C@H](NN)C1: 161